**Isomers of C6H13OP (computed, gas phase, 298.15 K, machine-learned potential, ±0.8 kJ/mol)**

isomer         relative enthalpy (kJ/mol)
CO/C=C\CP(C)C  3.3
CO/C=C/CP(C)C  0.0